## Enthalpies of isomers (computed, gas phase, 298.15 K)

### C6H3F3N2 (±0.02 eV)

isomer: enthalpy above the lowest of these (eV)
C#Cc1cc(C(F)(F)F)[nH]n1: 1.892
C#Cc1cc(C(F)(F)F)n[nH]1: 1.801
C#Cc1c[nH]c(C(F)(F)F)n1: 1.383
C#Cc1nc(C(F)(F)F)c[nH]1: 1.288
N#Cn1ccc(C(F)(F)F)c1: 0.600
N#Cc1ccc(C(F)(F)F)[nH]1: 0.000

### C11H9N5O6 (±0.04 eV)

NC#COC(=O)c1cnnn1C(=O)c1coc(CO)c1NO: 4.551
COC(=O)c1nncnc1C(=O)Oc1nc(NC(C)=O)co1: 0.000

### C18H28N2O (±0.013 eV)

CC(C)(C)[C@H]1CCC[C@@H](C(N)=O)N1CCc1ccccc1: 0.045
CC(C)(C)[C@H]1CCC[C@H](C(N)=O)N1CCc1ccccc1: 0.000

### C13H21N3O3S2 (±0.013 eV)

O=S(=O)(Nc1cscc1NO)[C@H]1CCC[C@@H]2CCCN[C@@H]21: 0.243
O=S(=O)(Nc1cscc1NO)[C@H]1CCC[C@H]2CCCN[C@H]21: 0.159
O=S(=O)(Nc1cscc1NO)[C@H]1CCC[C@@H]2CCCN[C@H]21: 0.131
O=S(=O)(Nc1cscc1NO)[C@H]1CCC[C@H]2CCCN[C@@H]21: 0.000